## Geometry (calculated, isolated molecules, Å, at the energy minimum)

### OCC[C@@H](Br)CCCl, C5H10BrClO

18
OCC[C@@H](Br)CCCl
C 2.237 -0.243 0.947
H 1.173 -1.129 2.308
H 3.244 -0.432 0.580
H -0.780 1.343 -1.481
Br -0.489 1.401 1.507
C -1.029 0.352 -1.094
Cl -3.037 -1.318 -0.295
H 1.606 0.946 -0.723
H 1.441 -0.795 -0.962
O 1.856 -1.392 1.687
C -2.520 0.306 -0.839
H 2.275 0.636 1.592
H -0.777 -0.378 -1.868
H -2.813 1.003 -0.060
C 1.315 0.013 -0.236
H -0.467 -0.881 0.576
C -0.159 0.051 0.110
H -3.075 0.518 -1.747

Rotational constants (GHz): 1.377, 0.695, 0.564

### CCc1ccc2cc(C(C)=O)oc2c1, C12H12O2

26
CCc1ccc2cc(C(C)=O)oc2c1
C -1.514 1.769 1.130
C 0.143 -1.408 1.656
C -1.191 0.819 2.045
H -3.019 3.263 -0.702
C 0.221 -0.438 -1.015
C -0.405 0.259 0.008
C 3.070 -2.220 -1.636
C -0.461 -0.186 1.332
C 0.770 -2.115 0.647
H -1.451 0.855 3.088
H 0.115 -1.791 2.666
H 3.445 -2.502 -0.653
H 3.313 -1.170 -1.796
H -3.048 4.738 0.303
H 1.340 -3.502 -1.592
H 1.239 -3.063 0.876
C -2.482 3.850 0.042
C 1.561 -2.442 -1.723
O -2.670 3.357 2.377
C -2.260 3.028 1.281
H 1.205 -2.162 -2.715
H -1.525 4.126 -0.400
H 0.236 -0.056 -2.026
C 0.818 -1.647 -0.683
H 3.596 -2.812 -2.385
O -1.046 1.451 -0.126

Rotational constants (GHz): 2.030, 0.339, 0.300

### OCCC/C=C/c1ccccc1, C11H14O

26
OCCC/C=C/c1ccccc1
C 1.154 0.326 3.184
H 1.525 0.041 4.167
C -0.524 -1.379 -1.544
C 2.310 0.795 2.315
H 2.761 1.861 0.509
C 1.871 1.482 1.018
H -3.729 0.082 -3.122
O 0.497 -0.825 2.679
C -2.435 -1.625 -2.995
H -0.639 1.685 0.018
H 2.913 1.499 2.893
H -3.024 -2.228 -3.671
C 1.129 0.580 0.082
H -0.974 -3.159 -2.641
C -2.072 0.438 -1.809
C -0.904 -0.068 -1.233
H -2.382 1.447 -1.571
C -2.831 -0.330 -2.684
H 0.440 1.146 3.326
C -0.129 0.789 -0.327
H 2.944 -0.065 2.089
H 0.358 -1.808 -1.089
C -1.281 -2.147 -2.417
H 1.249 2.347 1.258
H 1.668 -0.294 -0.269
H 0.104 -0.590 1.834

Rotational constants (GHz): 2.217, 0.406, 0.386

### OCCC/C=C\c1ccccc1, C11H14O

26
OCCC/C=C\c1ccccc1
C 1.602 -0.265 -1.396
H 2.239 1.516 2.189
H 0.984 -1.450 0.286
H -0.137 0.291 1.397
H -0.810 -2.061 -0.973
C 2.586 -0.171 0.909
H -1.242 2.193 -1.017
H 2.539 -1.885 -0.390
C 1.698 0.947 1.434
C -1.610 1.216 -0.731
C 1.893 -1.039 -0.147
C -3.280 -0.148 0.343
O 0.527 0.457 2.070
H -4.207 -0.236 0.890
H -3.363 1.994 0.225
C -2.805 1.105 -0.031
H 0.393 0.864 -2.663
H 1.435 1.634 0.625
C -2.557 -1.286 0.004
C -0.861 0.081 -1.059
H 3.496 0.270 0.493
C -1.360 -1.173 -0.695
H -2.926 -2.264 0.279
C 0.421 0.239 -1.777
H 2.463 -0.026 -2.013
H 2.881 -0.803 1.748

Rotational constants (GHz): 1.502, 0.666, 0.589

### CN(C)[C@@H]1CN(C(C)(C)C)CCO1, C10H22N2O

35
CN(C)[C@@H]1CN(C(C)(C)C)CCO1
C 0.526 0.232 -0.200
C -0.726 -1.470 -1.486
H 2.566 0.837 3.131
H 0.388 -2.741 -2.818
H 1.163 -0.241 1.774
H -2.464 -1.023 0.511
N -0.494 -0.814 -0.176
H -1.785 -3.198 -2.205
C -1.690 -0.262 0.450
C 2.346 1.803 2.680
H 1.406 2.767 -0.376
H -0.523 0.293 -2.757
C -1.354 0.189 1.856
H 1.593 2.312 3.293
H 1.318 -1.363 -2.260
H -2.745 -2.226 -1.107
O -0.331 1.164 1.857
C 0.582 -2.105 -1.955
H 0.784 3.415 1.155
H 2.511 3.517 0.765
C 1.623 2.893 0.681
C 0.845 0.653 1.225
H 3.257 2.398 2.681
H 1.010 -2.715 -1.160
H -2.091 0.599 -0.108
C -1.237 -0.509 -2.566
H 1.443 -0.143 -0.644
H -2.190 -0.062 -2.283
H -1.040 -0.680 2.446
H -2.222 0.645 2.329
C -1.740 -2.597 -1.297
H -1.387 -1.049 -3.500
N 1.908 1.608 1.305
H -1.439 -3.238 -0.469
H 0.190 1.110 -0.769

Rotational constants (GHz): 1.481, 0.467, 0.418